Computed positions (nm), relaxed molecules. Atoms in the order of the SMILES, hydrogens last

## O=CCOCCCl

Double bond: O1=C2

14
O=CCOCCCl
O -0.0284 0.3567 -0.0937
C -0.0582 0.2502 -0.0459
C 0.0332 0.1303 -0.0499
O -0.0355 0.0215 0.0065
C 0.0437 -0.0953 0.0109
C -0.0425 -0.2037 0.0709
Cl 0.0509 -0.3548 0.0812
H -0.1547 0.2335 0.0047
H 0.1243 0.1540 0.0062
H 0.0619 0.1107 -0.1537
H 0.0760 -0.1239 -0.0897
H 0.1328 -0.0793 0.0722
H -0.1297 -0.2226 0.0091
H -0.0739 -0.1772 0.1713

## CCC/C(CF)=N/C

Double bond: C4=N7

20
CCC/C(CF)=N/C
C -0.1909 0.0296 0.2448
C -0.1246 0.0583 0.1109
C -0.0181 -0.0449 0.0786
C 0.0527 -0.0218 -0.0517
C 0.1595 -0.1214 -0.0905
F 0.1726 -0.2211 0.0044
N 0.0232 0.0780 -0.1251
C 0.0961 0.0948 -0.2499
H -0.1179 0.0305 0.3257
H -0.2670 0.1040 0.2679
H -0.2389 -0.0683 0.2447
H -0.1989 0.0596 0.0311
H -0.0795 0.1575 0.1112
H -0.0613 -0.1454 0.0769
H 0.0570 -0.0484 0.1581
H 0.2562 -0.0719 -0.1006
H 0.1349 -0.1688 -0.1857
H 0.0627 0.1860 -0.2983
H 0.2040 0.1024 -0.2338
H 0.0783 0.0115 -0.3186

## N#Cc1ccc([C@H]2C(=O)NC(=O)[C@H]2[SiH3])cc1

Double bonds: C8=O9, C11=O12
Triple bond: N1#C2
Aromatic bonds: C3:C4, C3:C16, C4:C5, C5:C6, C6:C15, C15:C16

26
N#Cc1ccc([C@H]2C(=O)NC(=O)[C@H]2[SiH3])cc1
N 0.0041 0.5001 -0.2675
C 0.0189 0.3997 -0.2119
C 0.0371 0.2749 -0.1434
C -0.0165 0.2570 -0.0159
C 0.0011 0.1361 0.0500
C 0.0716 0.0321 -0.0105
C 0.0843 -0.1032 0.0541
C 0.0874 -0.0997 0.2068
O 0.1453 -0.0212 0.2771
N 0.0129 -0.2073 0.2511
C -0.0515 -0.2786 0.1511
O -0.1172 -0.3780 0.1691
C -0.0271 -0.2056 0.0210
Si -0.1933 -0.1361 -0.0395
C 0.1257 0.0518 -0.1376
C 0.1089 0.1720 -0.2044
H -0.0709 0.3375 0.0312
H -0.0393 0.1238 0.1494
H 0.1807 -0.1458 0.0249
H 0.0052 -0.2315 0.3486
H 0.0045 -0.2784 -0.0538
H -0.2505 -0.0505 0.0662
H -0.1721 -0.0576 -0.1623
H -0.2817 -0.2505 -0.0660
H 0.1815 -0.0280 -0.1848
H 0.1509 0.1868 -0.3028

## C=CNC(=S)NC(F)F

Double bonds: C1=C2, C4=S5

15
C=CNC(=S)NC(F)F
C 0.1944 -0.0410 0.2035
C 0.1231 -0.0978 0.1063
N 0.0425 -0.0241 0.0194
C -0.0279 -0.0774 -0.0826
S -0.0266 -0.2359 -0.1288
N -0.1045 0.0139 -0.1541
C -0.1552 0.1349 -0.1044
F -0.2200 0.1203 0.0141
F -0.0545 0.2233 -0.0786
H 0.1940 0.0657 0.2202
H 0.2546 -0.1025 0.2683
H 0.1218 -0.2040 0.0871
H 0.0400 0.0756 0.0325
H -0.1585 -0.0303 -0.2266
H -0.2231 0.1794 -0.1764